Calculated bond lengths and angles (isolated molecules, atoms numbered as in the SMILES, hydrogens last):

CS(=O)(=O)CCCCCN:

bond,length (Å)
C1-S2,1.767
S2=O3,1.435
S2=O4,1.435
S2-C5,1.775
C5-C6,1.522
C6-C7,1.523
C7-C8,1.522
C8-C9,1.520
C9-N10,1.463

angle,value (degrees)
C1-S2-O3,107.9
C1-S2-O4,107.9
C1-S2-C5,103.6
O3-S2-O4,119.8
O3-S2-C5,108.3
O4-S2-C5,108.2
S2-C5-C6,110.2
C5-C6-C7,111.4
C6-C7-C8,111.9
C7-C8-C9,113.3
C8-C9-N10,110.6

CS(=O)(=O)CCCCOS(C)(=O)=O:

bond,length (Å)
C1-S2,1.766
S2=O3,1.438
S2=O4,1.436
S2-C5,1.775
C5-C6,1.528
C6-C7,1.528
C7-C8,1.508
C8-O9,1.461
O9-S10,1.576
S10-C11,1.753
S10=O12,1.430
S10=O13,1.424

angle,value (degrees)
C1-S2-O3,107.7
C1-S2-O4,108.4
C1-S2-C5,103.2
O3-S2-O4,119.4
O3-S2-C5,108.8
O4-S2-C5,108.2
S2-C5-C6,112.0
C5-C6-C7,115.9
C6-C7-C8,114.1
C7-C8-O9,107.7
C8-O9-S10,115.0
O9-S10-C11,97.7
O9-S10-O12,109.0
O9-S10-O13,109.8

CSCCCCC#N:

bond,length (Å)
C1-S2,1.801
S2-C3,1.808
C3-C4,1.524
C4-C5,1.520
C5-C6,1.530
C6-C7,1.464
C7#N8,1.156

angle,value (degrees)
C1-S2-C3,100.0
S2-C3-C4,115.0
C3-C4-C5,113.5
C4-C5-C6,112.4
C5-C6-C7,111.1
C6-C7-N8,177.6

CSCCCCC(=O)OO:

bond,length (Å)
C1-S2,1.799
S2-C3,1.809
C3-C4,1.524
C4-C5,1.527
C5-C6,1.528
C6-C7,1.498
C7=O8,1.207
C7-O9,1.348
O9-O10,1.438

angle,value (degrees)
C1-S2-C3,98.2
S2-C3-C4,111.1
C3-C4-C5,114.7
C4-C5-C6,113.6
C5-C6-C7,110.8
C6-C7-O8,126.9
C6-C7-O9,111.3
O8-C7-O9,121.8
C7-O9-O10,110.5

CSCCCCC(C)C:

bond,length (Å)
C1-S2,1.800
S2-C3,1.805
C3-C4,1.520
C4-C5,1.524
C5-C6,1.523
C6-C7,1.527
C7-C8,1.524
C7-C9,1.524

angle,value (degrees)
C1-S2-C3,99.8
S2-C3-C4,114.7
C3-C4-C5,112.2
C4-C5-C6,112.3
C5-C6-C7,114.8
C6-C7-C8,110.1
C6-C7-C9,112.0
C8-C7-C9,110.2

CSCCCCC(F)(F)F:

bond,length (Å)
C1-S2,1.800
S2-C3,1.804
C3-C4,1.521
C4-C5,1.524
C5-C6,1.522
C6-C7,1.502
C7-F8,1.339
C7-F9,1.340
C7-F10,1.340

angle,value (degrees)
C1-S2-C3,99.8
S2-C3-C4,114.6
C3-C4-C5,111.7
C4-C5-C6,111.5
C5-C6-C7,112.9
C6-C7-F8,111.5
C6-C7-F9,112.0
C6-C7-F10,112.0
F8-C7-F9,107.0
F8-C7-F10,107.1
F9-C7-F10,107.0